Geometry and vibrations, calculated (isolated molecules, Å, at the energy minimum)

**C=CC(C)(C)c1ncnc(Sc2ncccc2N)n1, C13H15N5S**

Vibrational wavenumbers, cm⁻¹: 17, 33, 38, 45, 84, 114, 127, 152, 175, 240, 251, 275, 293, 297, 304, 309, 314, 336, 366, 390, 420, 443, 454, 470, 480, 514, 559, 571, 591, 610, 691, 696, 702, 740, 758, 801, 811, 844, 860, 899, 926, 935, 960, 964, 987, 1000, 1009, 1021, 1031, 1062, 1068, 1080, 1134, 1154, 1161, 1186, 1195, 1250, 1257, 1264, 1285, 1305, 1336, 1341, 1372, 1391, 1410, 1439, 1458, 1468, 1490, 1491, 1496, 1511, 1521, 1563, 1586, 1610, 1623, 1659, 1694, 3036, 3038, 3115, 3117, 3128, 3132, 3153, 3165, 3176, 3188, 3188, 3209, 3242, 3550, 3666
Zero-point energy: 168.5 kcal/mol
Entropy at 298.15 K (vibrations below 60 cm^-1 counted as 60): 565.5 J/(mol K)
Rotational constants (GHz): 0.545, 0.268, 0.213

34
C=CC(C)(C)c1ncnc(Sc2ncccc2N)n1 C13H15N5S
C 0.66 1.39 1.23
C -2.70 -0.58 -3.04
H 0.81 1.00 -0.88
H -1.34 1.23 0.41
C 2.29 3.08 2.17
H -1.31 1.67 2.12
H 2.01 -2.27 3.53
C -1.45 -2.21 -1.28
N 1.43 -0.54 2.56
N -2.76 -2.04 -1.15
H -4.45 -1.13 -1.89
C -1.34 -0.77 -3.17
H 2.68 3.62 3.03
N 0.70 -1.79 -2.35
C -0.81 1.82 1.16
C -0.67 -1.61 -2.28
C 0.14 -2.18 0.92
H 2.37 1.34 -0.12
C 0.72 -0.10 1.52
N 0.84 -2.75 1.91
C 1.31 1.61 -0.14
H -3.24 0.06 -3.72
C 1.44 -1.87 2.70
H 2.72 3.31 1.21
S -0.70 -3.33 -0.12
H -0.87 2.87 0.90
C -3.38 -1.24 -2.02
N 0.04 -0.88 0.68
C 1.33 2.17 2.33
H 1.04 -2.61 -1.89
H -0.78 -0.27 -3.96
H 1.23 2.66 -0.43
H 0.95 1.97 3.33
H 1.10 -1.65 -3.27

**NCC(=O)C[C@H](O)c1ccc(F)cc1, C10H12FNO2**

Vibrational wavenumbers, cm⁻¹: 24, 38, 57, 82, 120, 168, 184, 203, 257, 272, 328, 385, 399, 420, 436, 474, 520, 542, 554, 580, 643, 675, 725, 772, 806, 833, 842, 859, 900, 922, 943, 964, 981, 1005, 1033, 1069, 1110, 1132, 1155, 1172, 1175, 1209, 1243, 1250, 1266, 1315, 1321, 1359, 1371, 1390, 1398, 1443, 1455, 1460, 1476, 1551, 1644, 1658, 1677, 1753, 3024, 3053, 3062, 3063, 3115, 3169, 3206, 3216, 3219, 3509, 3586, 3713
Zero-point energy: 131.4 kcal/mol
Entropy at 298.15 K (vibrations below 60 cm^-1 counted as 60): 482.6 J/(mol K)
Rotational constants (GHz): 0.982, 0.474, 0.394

26
NCC(=O)C[C@H](O)c1ccc(F)cc1 C10H12FNO2
C -0.60 -1.66 -0.78
H -2.49 -1.86 0.24
H -0.91 1.46 0.77
C 0.44 -0.59 -1.06
C -1.24 -0.54 1.35
C 1.05 1.46 -2.22
H 3.51 0.50 -0.09
C 0.15 0.43 -1.98
C -1.37 0.95 1.62
C -1.76 -1.06 0.04
C 2.25 1.46 -1.51
C 1.65 -0.56 -0.38
O -0.69 -1.28 2.14
H 1.89 -1.35 0.31
N -0.80 1.42 2.86
F 3.12 2.45 -1.73
H -1.18 0.89 3.63
C 2.57 0.47 -0.60
H 0.85 2.24 -2.93
O -0.06 -2.79 -0.14
H -2.25 -0.27 -0.53
H -1.00 -2.00 -1.73
H -2.43 1.20 1.57
H -0.78 0.41 -2.53
H -0.10 -2.62 0.81
H 0.19 1.24 2.87

**CC[C@H]1C[C@@H](S(=O)(=O)Nc2cccs2)[C@H](CSc2ccccc2)S1, C17H21NO2S4**

Vibrational wavenumbers, cm⁻¹: 17, 26, 33, 39, 48, 51, 64, 81, 94, 104, 128, 136, 178, 187, 206, 246, 252, 254, 270, 273, 297, 327, 339, 351, 383, 397, 408, 417, 474, 487, 489, 504, 512, 519, 557, 570, 586, 618, 622, 644, 701, 701, 709, 712, 749, 752, 765, 788, 800, 803, 849, 862, 866, 895, 909, 920, 929, 935, 944, 992, 1009, 1013, 1016, 1042, 1044, 1058, 1066, 1084, 1095, 1100, 1107, 1119, 1128, 1146, 1164, 1172, 1174, 1182, 1185, 1198, 1233, 1259, 1270, 1275, 1286, 1304, 1311, 1317, 1335, 1347, 1368, 1376, 1383, 1398, 1402, 1420, 1449, 1467, 1472, 1483, 1484, 1491, 1507, 1511, 1513, 1589, 1619, 1629, 3023, 3034, 3036, 3039, 3060, 3063, 3071, 3071, 3110, 3120, 3121, 3131, 3182, 3188, 3197, 3201, 3210, 3220, 3242, 3255, 3518
Zero-point energy: 223.7 kcal/mol
Entropy at 298.15 K (vibrations below 60 cm^-1 counted as 60): 683.1 J/(mol K)
Rotational constants (GHz): 0.213, 0.183, 0.149

45
CC[C@H]1C[C@@H](S(=O)(=O)Nc2cccs2)[C@H](CSc2ccccc2)S1 C17H21NO2S4
H -1.70 -3.01 1.59
H -1.19 3.78 1.12
C -0.79 -3.76 -0.20
S 1.77 0.12 -1.64
H -2.69 -3.88 -1.23
H 0.87 4.81 0.23
C -0.90 3.61 0.09
H -0.99 -0.67 2.70
H -0.10 -4.43 0.32
S 0.87 0.61 2.24
H 1.08 2.00 0.49
H 4.72 -1.76 -0.82
H -1.91 1.75 1.94
C -1.70 2.81 -0.73
C -1.37 0.07 0.70
H 0.10 3.02 -3.59
C 2.30 0.38 -0.02
H 3.21 -1.37 -2.92
C 0.26 4.19 -0.42
C -2.01 -4.53 -0.68
O 1.84 -0.16 2.93
H 0.76 -1.69 0.40
H 0.61 -2.41 2.01
C 3.41 -0.35 0.28
H -3.20 0.55 1.75
C 3.07 -0.96 -1.94
C -2.39 1.07 1.24
C -1.33 2.60 -2.06
C 3.85 -1.13 -0.83
H -2.55 -4.96 0.16
S -3.16 2.02 -0.10
H 3.87 -0.34 1.25
C -1.14 -2.62 0.74
C -0.18 3.19 -2.57
H -0.25 -3.34 -1.06
N 1.56 1.19 0.86
O 0.26 1.76 2.83
C 0.08 -1.85 1.24
C -0.44 -0.52 1.76
H -1.72 -5.34 -1.34
C 0.62 3.98 -1.75
H 1.52 4.43 -2.14
S -2.19 -1.37 -0.09
H -1.94 1.96 -2.68
H -0.77 0.55 -0.06

**C=CCCOCOCCO, C7H14O3**

Vibrational wavenumbers, cm⁻¹: 16, 38, 56, 73, 100, 139, 215, 234, 287, 300, 365, 404, 413, 461, 530, 635, 677, 847, 852, 875, 917, 937, 985, 1014, 1031, 1033, 1069, 1091, 1125, 1140, 1166, 1178, 1200, 1245, 1266, 1273, 1281, 1323, 1334, 1362, 1384, 1406, 1421, 1445, 1448, 1458, 1481, 1508, 1513, 1521, 1526, 1698, 3007, 3012, 3021, 3028, 3036, 3058, 3076, 3088, 3094, 3110, 3135, 3148, 3237, 3823
Zero-point energy: 131.8 kcal/mol
Entropy at 298.15 K (vibrations below 60 cm^-1 counted as 60): 454.8 J/(mol K)
Rotational constants (GHz): 2.029, 0.649, 0.543

24
C=CCCOCOCCO C7H14O3
O -0.69 0.27 -1.33
H -1.93 1.82 2.60
C 1.26 -2.38 1.33
C -1.86 2.06 1.54
H 0.55 -0.75 -2.63
C 0.18 1.39 -1.28
H 1.11 1.11 -0.78
H -0.28 -0.92 0.92
O 1.87 -3.50 0.72
C -0.52 2.50 -0.52
C -0.69 2.17 0.93
H 2.13 -3.23 -0.16
H -2.79 2.21 1.01
O 0.85 -1.38 -0.76
H 2.00 -1.61 1.56
H -1.49 2.69 -0.98
H 0.09 3.40 -0.62
H 0.81 -2.72 2.26
C -0.05 -0.90 -1.73
H -0.57 -2.53 0.21
H -0.84 -1.63 -1.91
H 0.42 1.71 -2.30
H 0.22 2.00 1.49
C 0.20 -1.78 0.44

**NC(=O)C[C@H](Br)C(F)(F)F, C4H5BrF3NO**

Vibrational wavenumbers, cm⁻¹: 40, 59, 65, 125, 155, 233, 261, 272, 318, 358, 465, 520, 537, 580, 593, 659, 690, 732, 864, 900, 971, 1082, 1120, 1145, 1189, 1222, 1278, 1295, 1315, 1375, 1440, 1471, 1634, 1778, 3058, 3118, 3140, 3607, 3747
Zero-point energy: 62.1 kcal/mol
Entropy at 298.15 K (vibrations below 60 cm^-1 counted as 60): 435.4 J/(mol K)
Rotational constants (GHz): 1.172, 0.720, 0.531

15
NC(=O)C[C@H](Br)C(F)(F)F C4H5BrF3NO
H 1.62 0.32 0.43
F 1.15 1.96 2.41
N -0.84 -1.92 -1.66
H -1.78 -1.84 -1.34
H -1.37 -0.02 -0.06
C 0.14 -1.11 -1.19
F 0.57 2.67 0.47
Br 0.39 -1.01 2.10
O 1.32 -1.29 -1.42
C 0.34 1.72 1.38
C -0.34 0.10 -0.41
F -0.92 1.87 1.80
H -0.56 -2.75 -2.16
H -0.31 0.95 -1.09
C 0.59 0.36 0.75

**NC(=O)N1C[C@H](F)CC[C@H]1OC(=O)c1ccnc2[nH]cnc12, C13H14FN5O3**

Vibrational wavenumbers, cm⁻¹: 16, 30, 40, 58, 84, 101, 131, 138, 159, 198, 226, 236, 259, 273, 297, 353, 364, 384, 391, 459, 472, 493, 514, 530, 539, 539, 587, 597, 610, 658, 661, 672, 676, 721, 768, 786, 799, 811, 815, 857, 874, 878, 890, 892, 901, 933, 967, 984, 993, 1013, 1039, 1065, 1090, 1097, 1101, 1125, 1138, 1171, 1199, 1218, 1232, 1244, 1284, 1296, 1312, 1320, 1333, 1363, 1371, 1379, 1385, 1395, 1402, 1411, 1413, 1435, 1438, 1472, 1482, 1487, 1496, 1523, 1541, 1631, 1648, 1653, 1760, 1765, 3026, 3052, 3067, 3076, 3109, 3120, 3155, 3165, 3192, 3218, 3253, 3523, 3661, 3670
Zero-point energy: 176.7 kcal/mol
Entropy at 298.15 K (vibrations below 60 cm^-1 counted as 60): 572.1 J/(mol K)
Rotational constants (GHz): 0.506, 0.191, 0.157

36
NC(=O)N1C[C@H](F)CC[C@H]1OC(=O)c1ccnc2[nH]cnc12 C13H14FN5O3
H 0.19 0.58 3.63
F 2.57 -0.46 3.47
C -2.57 0.20 -2.55
H -1.43 -0.50 2.17
C -0.35 0.97 -2.28
C 2.42 -0.07 2.14
H -0.46 1.77 2.51
N 0.74 2.00 -3.90
C -2.57 0.72 -3.85
O -2.33 -1.06 -0.00
N 0.92 1.25 -1.79
C 1.78 -1.19 1.36
H -2.00 -2.32 1.54
H 0.99 2.42 -4.77
O -0.60 0.32 0.44
H 1.56 1.56 1.08
H 1.84 -0.93 0.30
C -0.47 1.43 -3.60
O 0.74 -3.60 2.11
C -1.52 -0.23 -0.35
H -3.45 -0.30 -2.17
H 2.53 2.21 -2.76
C -0.05 -2.68 2.00
N -1.41 -2.83 2.18
C 1.59 1.19 2.11
H -1.64 -3.81 2.26
H 3.42 0.11 1.75
N -1.52 1.34 -4.40
H 2.05 1.96 2.74
H -3.44 0.62 -4.47
N 0.38 -1.39 1.74
C -1.46 0.33 -1.73
H 2.29 -2.12 1.54
C -0.45 -0.23 1.78
C 0.17 0.89 2.59
C 1.52 1.85 -2.79